# Computed bonds broken and formed (isolated molecules, 298.15 K, bond dissociation enthalpies in kJ/mol, ±2 kJ/mol)

COc1cscc1OC + methane, C -> COc1cscc1C + methanol, CO; broken C-O in COc1cscc1OC 427.7, C-H in methane, C 438.0; formed C-C in COc1cscc1C 452.2, O-H in methanol, CO 438.1; ΔH 865.7 - 890.3 = -24.6 kJ/mol